# Geometry (computed, isolated molecules, Å, at the energy minimum)

15
C6H6O3
H 0.010 -2.297 -0.763
O -2.252 0.301 1.160
C -0.099 -0.310 0.248
C -1.425 -0.539 0.940
O -1.575 -1.835 1.283
C 0.102 1.159 -0.100
H -0.193 1.770 0.751
C -0.025 -1.218 -0.976
C 1.491 1.436 -0.455
H -0.551 1.422 -0.930
H 3.660 1.836 -0.975
H -2.442 -1.912 1.702
H 0.673 -0.660 0.939
C 2.647 1.643 -0.724
O -0.020 -0.796 -2.102

Structure: C#CC[C@H](C=O)C(=O)O

23
C9H12O2
C 0.955 1.072 0.146
C 0.885 -2.935 1.829
H 2.338 0.175 1.461
C 0.065 -2.169 1.388
H -2.213 0.732 -2.826
H 0.311 2.552 -1.268
H -1.903 -1.697 0.843
H -0.912 2.126 -0.083
H -0.964 -0.346 1.438
H 0.970 0.119 -1.769
C -0.557 -0.858 -0.614
H 1.596 -3.611 2.234
C -0.913 -1.244 0.822
C 0.807 -0.148 -0.724
O -1.441 0.241 -2.516
H 1.568 -0.876 -0.446
C 1.776 1.061 1.198
O -2.701 0.265 -0.667
H 1.899 1.936 1.822
C -1.685 -0.062 -1.224
C 0.158 2.291 -0.220
H -0.483 -1.766 -1.218
H 0.445 3.140 0.396

Structure: C#CC[C@H](CC(=C)C)C(=O)O

19
C7H8O4
O 1.624 0.468 2.579
H -0.028 -1.651 -0.484
H 0.210 1.902 0.982
C 0.710 -0.006 1.714
H -0.711 1.237 -1.152
O 0.149 -1.060 1.870
O -2.213 0.959 1.246
C -0.138 -0.823 -1.182
C -0.553 0.443 -0.416
H -3.510 -0.597 0.236
C 2.145 -0.421 -2.499
C 1.112 -0.619 -1.911
H 3.054 -0.263 -3.025
H -0.924 -1.093 -1.884
C -1.881 0.299 0.297
C 0.499 0.940 0.564
H 1.695 -0.186 3.286
O -2.693 -0.607 -0.278
H 1.453 1.078 0.056

Structure: C#CC[C@H](CC(=O)O)C(=O)O

20
C8H10O2
H -1.265 0.201 -0.946
H -2.386 0.285 2.539
H 0.720 -1.150 1.172
C -0.700 -2.945 -0.947
H -1.510 -1.270 2.053
C 0.729 -0.071 1.021
O 1.320 2.503 0.063
C -0.366 -0.321 -1.278
O 1.072 1.933 -2.085
H -0.231 -0.102 -2.336
C 1.094 1.658 -0.763
H 1.269 2.875 -2.166
H 1.619 0.331 1.507
H 1.731 -0.329 -0.859
H -0.835 -3.990 -0.821
C -0.559 -1.758 -1.102
C -1.519 -0.188 2.101
C -0.497 0.531 1.638
C 0.846 0.193 -0.483
H -0.532 1.612 1.692

Structure: C#CC[C@H](CC=C)C(=O)O

20
C7H10O2S
O -1.424 0.129 2.630
C -0.590 -2.040 -2.241
C -0.823 -1.113 0.247
H -0.503 -2.414 -3.231
H 1.975 -1.194 -0.386
H 0.266 0.835 -1.413
C 2.515 -0.253 -0.442
C -1.022 0.403 0.262
H -1.661 -1.592 0.751
S 1.700 1.060 0.488
H -1.936 0.646 -0.290
O -1.286 2.198 1.788
C -0.697 -1.635 -1.111
C -1.256 0.854 1.687
H 3.498 -0.378 0.006
H -1.442 2.394 2.721
H -0.134 2.239 -0.423
C 0.121 1.183 -0.391
H 2.634 0.038 -1.483
H 0.066 -1.359 0.830

Structure: C#CC[C@H](CSC)C(=O)O